## Reaction thermochemistry, computed (gas phase, 298.15 K, ±3 kJ/mol)

{"reaction": "NC(N)C(=O)OCCO + C = CC(N)N + O=COCCO", "reaction_enthalpy_kj_per_mol": 29.3, "delta_g_kj_per_mol": 20.6}